## Conformers (computed, isolated molecules, atoms numbered as in the SMILES, hydrogens last, ±0.004 eV)

### CC(C)[C@@]1(N(C)C)CCCc2c(F)cccc21

conformer: shape | energy above the lowest (eV)
1: C1-C2-C4-N5 47°; C2-C4-N5-C6 54° | 0.000
2: C1-C2-C4-N5 -178°; C2-C4-N5-C6 -47° | 0.088
3: C1-C2-C4-N5 -93°; C2-C4-N5-C6 -178° | 0.120
4: C1-C2-C4-N5 -175°; C2-C4-N5-C6 -57° | 0.211
5: C1-C2-C4-N5 177°; C2-C4-N5-C6 92° | 0.220

### CC(C)[C@@]1(N(C)C)CO[C@@H]2CSCC[C@@H]21

1: C1-C2-C4-N5 -57°; C2-C4-N5-C6 -48° | 0.000
2: C1-C2-C4-N5 59°; C2-C4-N5-C6 168° | 0.015
3: C1-C2-C4-N5 167°; C2-C4-N5-C6 -33° | 0.021
4: C1-C2-C4-N5 55°; C2-C4-N5-C6 168° | 0.092

### CC(C)[C@@]1(N(C)C)CO[C@@H]2CSCC[C@H]21

1: C1-C2-C4-N5 -48°; C2-C4-N5-C6 -61°; O9 on C10 equatorial; C4 on C15 equatorial | 0.000
2: C1-C2-C4-N5 28°; C2-C4-N5-C6 -160°; O9 on C10 equatorial; C4 on C15 equatorial | 0.129
3: C1-C2-C4-N5 -177°; C2-C4-N5-C6 49°; O9 on C10 equatorial; C4 on C15 equatorial | 0.149
4: C1-C2-C4-N5 41°; C2-C4-N5-C6 57°; O9 on C10 equatorial; C4 on C15 equatorial | 0.201
5: C1-C2-C4-N5 -174°; C2-C4-N5-C6 173° | 0.216

### CC(C)[C@@]1(N(C)C)CO[C@H]2CSCC[C@H]21

1: C1-C2-C4-N5 -63°; C2-C4-N5-C6 -98°; O9 on C10 axial; C4 on C15 equatorial | 0.000
2: C1-C2-C4-N5 -166°; C2-C4-N5-C6 -65° | 0.037
3: C1-C2-C4-N5 -170°; C2-C4-N5-C6 79° | 0.075
4: C1-C2-C4-N5 -72°; C2-C4-N5-C6 52°; O9 on C10 axial; C4 on C15 equatorial | 0.080